Computed positions (bohr) and forces (hartree/bohr, ±0.00018), one bond to hydrogen stretched or pressed. Atoms in the order of the SMILES, hydrogens last

molecule	bond	relaxed length (bohr)	length (bohr)	force on H, away from its neighbour (hartree/bohr)	energy above the relaxed shape (hartree)
CC(C)/C=C/C=C/C=O	C8–H21	2.091	1.840	0.1141	0.0125
CC#C/C=C\C=C\Cl	C7–H15	2.042	2.245	-0.0546	0.0062

# CC(C)/C=C/C=C/C=O

21
positions, forces
C 3.723 -3.854 -0.784 0.0002 -0.0007 0.0001
C 1.712 -2.854 1.030 0.0003 0.0002 0.0005
C 0.086 -5.021 2.030 0.0008 -0.0002 0.0000
C 0.096 -0.928 -0.258 -0.0003 0.0008 0.0001
C -0.129 1.496 0.452 -0.0001 -0.0014 -0.0006
C -1.725 3.284 -0.861 0.0001 0.0003 0.0000
C -2.001 5.727 -0.215 0.0017 0.0023 0.0031
C -3.662 7.379 -1.676 0.0517 0.0404 0.0825
O -4.006 9.599 -1.221 -0.0001 0.0077 0.0030
H 4.917 -5.247 0.154 -0.0002 0.0002 -0.0001
H 2.839 -4.771 -2.406 -0.0001 0.0001 0.0000
H 4.921 -2.335 -1.484 0.0002 0.0002 0.0000
H 2.653 -1.937 2.624 -0.0002 -0.0002 -0.0003
H -1.331 -4.341 3.356 -0.0003 0.0001 0.0002
H 1.257 -6.420 2.987 -0.0001 0.0001 -0.0001
H -0.885 -5.964 0.477 -0.0003 -0.0001 -0.0002
H -0.969 -1.581 -1.893 0.0002 0.0001 0.0001
H 0.917 2.175 2.078 0.0000 0.0004 0.0001
H -2.763 2.581 -2.486 -0.0001 -0.0004 -0.0002
H -1.020 6.552 1.381 0.0001 -0.0007 -0.0002
H -4.515 6.571 -3.092 -0.0533 -0.0491 -0.0881

# CC#C/C=C\C=C\Cl

15
positions, forces
C -1.187 0.148 -6.116 -0.0004 -0.0001 -0.0003
C -1.543 -0.431 -3.445 0.0000 -0.0003 0.0009
C -1.833 -0.914 -1.229 0.0001 0.0002 -0.0012
C -2.222 -1.507 1.362 -0.0004 -0.0002 0.0001
C -0.637 -0.826 3.238 0.0001 0.0000 0.0005
C 1.664 0.596 2.854 -0.0010 -0.0008 0.0013
C 3.181 1.211 4.776 -0.0078 -0.0120 0.0499
Cl 5.928 2.902 4.375 -0.0009 -0.0007 0.0007
H 0.810 0.362 -6.556 0.0001 0.0001 0.0000
H -1.949 -1.360 -7.290 0.0001 0.0002 0.0001
H -2.149 1.898 -6.613 0.0002 -0.0001 0.0000
H -3.904 -2.573 1.825 0.0000 0.0000 -0.0001
H -1.105 -1.371 5.155 0.0002 0.0000 -0.0003
H 2.143 1.163 0.947 0.0003 0.0001 0.0004
H 2.766 0.648 6.909 0.0095 0.0134 -0.0521